**Conformers, computed (gas phase, atoms numbered as in the SMILES, hydrogens last, from a machine-learned potential, ±0.4 kJ/mol)**

CC(C)ON[C@]1(Cl)CCN[C@]2(F)CC[C@H](C(C)C)[C@@H]21

conformer,shape,energy above the lowest (kJ/mol)
1,C1-C2-O4-N5 169°; C2-O4-N5-C6 -126°; O4-N5-C6-Cl7 74°; C14-C15-C16-C17 34°; hydrogen bond N5-H···N10 2.22 Å,0.00
2,C1-C2-O4-N5 70°; C2-O4-N5-C6 -175°; O4-N5-C6-Cl7 -62°; C14-C15-C16-C17 77°; N5 on C6 equatorial; Cl7 on C6 axial; F12 on C11 axial; C13 on C11 equatorial; C15 on C19 axial,2.43
3,C1-C2-O4-N5 -171°; C2-O4-N5-C6 -144°; O4-N5-C6-Cl7 76°; C14-C15-C16-C17 44°; N5 on C6 axial; Cl7 on C6 equatorial; F12 on C11 equatorial; C13 on C11 axial; C15 on C19 equatorial,9.12
4,C1-C2-O4-N5 65°; C2-O4-N5-C6 -145°; O4-N5-C6-Cl7 76°; C14-C15-C16-C17 44°; N5 on C6 axial; Cl7 on C6 equatorial; F12 on C11 equatorial; C13 on C11 axial; C15 on C19 equatorial,11.24
5,C1-C2-O4-N5 61°; C2-O4-N5-C6 158°; O4-N5-C6-Cl7 56°; C14-C15-C16-C17 169°; N5 on C6 axial; Cl7 on C6 equatorial; F12 on C11 equatorial; C13 on C11 axial; C15 on C19 equatorial,12.20

CC(C)ON[C@]1(Cl)CCN[C@]2(F)CC[C@@H](C(C)C)[C@H]21

conformer,shape,energy above the lowest (kJ/mol)
1,C1-C2-O4-N5 -69°; C2-O4-N5-C6 -128°; O4-N5-C6-Cl7 -171°; C14-C15-C16-C17 48°; N5 on C6 equatorial; Cl7 on C6 axial; F12 on C11 axial; C13 on C11 equatorial; C15 on C19 equatorial,0.00
2,C1-C2-O4-N5 64°; C2-O4-N5-C6 -143°; O4-N5-C6-Cl7 74°; C14-C15-C16-C17 46°; N5 on C6 equatorial; Cl7 on C6 axial; F12 on C11 axial; C13 on C11 equatorial; C15 on C19 equatorial,9.42
3,C1-C2-O4-N5 -170°; C2-O4-N5-C6 -144°; O4-N5-C6-Cl7 77°; C14-C15-C16-C17 -28°; N5 on C6 equatorial; Cl7 on C6 axial; F12 on C11 axial; C13 on C11 equatorial; C15 on C19 equatorial,12.66

CC(=O)c1c[nH]c(C(C)C)c1

conformer,shape,energy above the lowest (kJ/mol)
1,C1-C2-C4-C5 0°; N6-C7-C8-C9 -174°,0.00
2,C1-C2-C4-C5 0°; N6-C7-C8-C9 -63°,1.18
3,C1-C2-C4-C5 -180°; N6-C7-C8-C9 62°,1.26
4,C1-C2-C4-C5 -180°; N6-C7-C8-C9 118°,3.49

C[C@H](CC(=O)O)c1c(OC[N+](=O)[O-])cnc2scnc12

conformer,shape,energy above the lowest (kJ/mol)
1,C1-C2-C3-C4 75°; C2-C3-C4-O5 20°; C3-C4-O6-H27 -177°; C1-C2-C7-C8 -114°; C7-C8-O9-C10 -77°,0.00
2,C1-C2-C3-C4 72°; C2-C3-C4-O5 12°; C3-C4-O6-H27 -178°; C1-C2-C7-C8 -112°; C7-C8-O9-C10 -170°,0.30
3,C1-C2-C3-C4 62°; C2-C3-C4-O5 -131°; C3-C4-O6-H27 179°; C1-C2-C7-C8 -113°; C7-C8-O9-C10 -128°,1.61
4,C1-C2-C3-C4 -178°; C2-C3-C4-O5 138°; C3-C4-O6-H27 -176°; C1-C2-C7-C8 -114°; C7-C8-O9-C10 -118°,2.46

FC(F)(F)c1ccnc(C2CC2)c1

conformer,shape,energy above the lowest (kJ/mol)
1,F1-C2-C5-C6 139°; N8-C9-C10-C11 -34°,0.00
2,F1-C2-C5-C6 -28°; N8-C9-C10-C11 146°,6.96

CC(C)c1cnc2c(NCNO)[nH]c(N)c2c1F

conformer,shape,energy above the lowest (kJ/mol)
1,C1-C2-C4-C5 -63°; C7-C8-N9-C10 46°; C8-N9-C10-N11 -79°; N9-C10-N11-O12 -56°; C10-N11-O12-H31 -123°; hydrogen bond N11-H···N6 2.07 Å,0.00
2,C1-C2-C4-C5 -60°; C7-C8-N9-C10 -126°; C8-N9-C10-N11 -101°; N9-C10-N11-O12 65°; C10-N11-O12-H31 125°; hydrogen bond N13-H···O12 2.05 Å,4.47
3,C1-C2-C4-C5 118°; C7-C8-N9-C10 125°; C8-N9-C10-N11 101°; N9-C10-N11-O12 -65°; C10-N11-O12-H31 -125°; hydrogen bond N13-H···O12 2.04 Å,5.38
4,C1-C2-C4-C5 -60°; C7-C8-N9-C10 -135°; C8-N9-C10-N11 -79°; N9-C10-N11-O12 -171°; C10-N11-O12-H31 -124°,10.08
5,C1-C2-C4-C5 -62°; C7-C8-N9-C10 -130°; C8-N9-C10-N11 -79°; N9-C10-N11-O12 -173°; C10-N11-O12-H31 -123°,10.15